Computed positions (pm), a relaxed molecule. Atoms in the order of the SMILES, hydrogens last

# C=C[C@@H](O)OC/C=C\N(C)C

26
C=C[C@@H](O)OC/C=C\N(C)C
C -98.9 387.5 88.6
C 0.4 299.1 85.5
C -14.0 163.5 25.0
O 84.3 146.8 -72.1
O 3.8 65.4 126.6
C -107.2 -20.6 146.1
C -148.0 -99.5 24.8
C -71.4 -149.0 -73.7
N 68.5 -143.6 -87.2
C 144.9 -187.1 29.3
C 115.4 -208.9 -208.7
H -87.2 484.4 134.8
H -195.0 365.0 44.1
H 97.2 320.6 128.9
H -114.3 151.5 -17.8
H 87.4 51.4 -91.7
H -193.7 37.0 180.5
H -78.0 -86.1 228.4
H -254.4 -114.8 12.3
H -122.0 -195.2 -157.6
H 121.2 -125.2 115.1
H 250.8 -175.3 7.6
H 125.0 -292.3 52.6
H 102.4 -317.7 -204.8
H 61.2 -169.9 -294.6
H 221.2 -187.1 -222.2

Bonds of each atom but hydrogen, with their lengths:
C1: C2 133.0, H12 108.0, H13 108.3
C2: C1 133.0, C3 149.2, H14 108.2
C3: C2 149.2, O4 139.2, O5 142.3, H15 109.7
O4: C3 139.2, H16 97.4
O5: C3 142.3, C6 141.8
C6: O5 141.8, C7 150.3, H17 109.5, H18 109.2
C7: C6 150.3, C8 134.2, H19 108.2
C8: C7 134.2, N9 140.7, H20 108.3
N9: C8 140.7, C10 146.0, C11 145.7
C10: N9 146.0, H21 108.4, H22 108.7, H23 109.6
C11: N9 145.7, H24 109.6, H25 108.8, H26 108.9

C3 [C@@H]: H15, O4, O5 clockwise seen from C2
C7=C8 Z: C6 and N9 on the same side